Conformers, calculated (isolated molecules, atoms numbered as in the SMILES, hydrogens last, machine-learned potential, ±0.1 kcal/mol)

**Cc1ccc(C(=O)C(=O)CN)cc1**

| conformer | shape | relative energy (kcal/mol) |
| --- | --- | --- |
| 1 | C4-C5-C6-O7 2°; C5-C6-C8-O9 43°; C6-C8-C10-N11 -176°; C8-C10-N11-H21 -52° | 0.00 |
| 2 | C4-C5-C6-O7 176°; C5-C6-C8-O9 -42°; C6-C8-C10-N11 176°; C8-C10-N11-H21 52° | 0.04 |
| 3 | C4-C5-C6-O7 -5°; C5-C6-C8-O9 -40°; C6-C8-C10-N11 -170°; C8-C10-N11-H21 -150° | 0.66 |
| 4 | C4-C5-C6-O7 171°; C5-C6-C8-O9 -43°; C6-C8-C10-N11 -40°; C8-C10-N11-H21 79° | 0.94 |
| 5 | C4-C5-C6-O7 5°; C5-C6-C8-O9 38°; C6-C8-C10-N11 -167°; C8-C10-N11-H21 -152° | 1.02 |

**Cc1ccc(C(=O)C(=O)CO)cc1**

| conformer | shape | relative energy (kcal/mol) |
| --- | --- | --- |
| 1 | C4-C5-C6-O7 172°; C5-C6-C8-O9 -37°; C6-C8-C10-O11 179°; C8-C10-O11-H21 -4°; hydrogen bond O11-H···O9 2.05 Å | 0.00 |
| 2 | C4-C5-C6-O7 171°; C5-C6-C8-O9 -38°; C6-C8-C10-O11 -180°; C8-C10-O11-H21 -5°; hydrogen bond O11-H···O9 2.06 Å | 0.01 |
| 3 | C4-C5-C6-O7 171°; C5-C6-C8-O9 -31°; C6-C8-C10-O11 179°; C8-C10-O11-H21 -3°; hydrogen bond O11-H···O9 2.05 Å | 0.02 |
| 4 | C4-C5-C6-O7 -3°; C5-C6-C8-O9 -41°; C6-C8-C10-O11 -33°; C8-C10-O11-H21 67°; hydrogen bond O11-H···O7 2.18 Å | 1.39 |

**Cc1ccc(C(=O)C(=O)c2ccco2)cc1**

| conformer | shape | relative energy (kcal/mol) |
| --- | --- | --- |
| 1 | C4-C5-C6-O7 -5°; C5-C6-C8-O9 -44°; C6-C8-C10-C11 -1° | 0.00 |
| 2 | C4-C5-C6-O7 3°; C5-C6-C8-O9 -62°; C6-C8-C10-C11 173° | 0.91 |
| 3 | C4-C5-C6-O7 0°; C5-C6-C8-O9 -63°; C6-C8-C10-C11 173° | 0.91 |
| 4 | C4-C5-C6-O7 0°; C5-C6-C8-O9 61°; C6-C8-C10-C11 -172° | 0.93 |
| 5 | C4-C5-C6-O7 1°; C5-C6-C8-O9 -63°; C6-C8-C10-C11 175° | 0.94 |

**N#CC(=O)C(=O)C(=O)O**

| conformer | shape | relative energy (kcal/mol) |
| --- | --- | --- |
| 1 | C2-C3-C5-O6 113°; C3-C5-C7-O8 0°; C5-C7-O9-H10 0°; hydrogen bond O9-H···O6 2.16 Å | 0.00 |
| 2 | C2-C3-C5-O6 -129°; C3-C5-C7-O8 14°; C5-C7-O9-H10 -178° | 0.34 |
| 3 | C2-C3-C5-O6 1°; C3-C5-C7-O8 179°; C5-C7-O9-H10 1°; hydrogen bond O9-H···O4 1.84 Å | 1.59 |